Geometry, calculated (gas phase, Å, at the energy minimum)

28
C10H13BrN2O2
H -0.32 0.53 -2.51
H -0.76 -1.66 0.53
H 1.67 -1.49 0.16
C 0.99 -0.16 1.73
C -2.31 -1.51 -1.67
O -0.88 1.48 2.80
H -2.52 -1.25 -2.71
C -0.17 0.37 0.87
C 0.45 0.84 -0.48
H 0.32 -0.92 -1.74
N -0.90 1.49 1.58
H 2.42 0.30 -1.29
C -0.24 -0.00 -1.56
H -3.25 -1.75 -1.18
H -2.07 -0.68 1.18
C -1.60 -0.37 -0.96
H 0.24 1.90 -0.64
H 0.69 -0.97 2.39
N 3.15 2.72 0.58
C 1.96 0.57 -0.35
H 1.41 0.64 2.33
C 1.99 -0.58 0.67
C -1.23 -0.68 0.49
C 2.65 1.76 0.17
O -1.52 2.28 0.88
H -1.69 -2.40 -1.66
Br 3.74 -0.98 1.37
H -2.23 0.52 -0.97

Structure: C[C@@H]1C[C@@H]2[C@@H](C#N)[C@@H](Br)C[C@]2([N+](=O)[O-])C1

28
C10H13BrN2O2
H -1.55 1.94 -0.39
H 1.15 1.21 1.85
C -0.68 1.40 2.84
N 1.83 -0.10 -0.37
C 0.48 -0.73 -0.00
H 1.71 -2.11 1.18
H -1.34 -0.18 0.82
C 0.49 -0.78 2.45
H -1.33 1.61 -3.30
H -1.05 -0.05 -3.82
C -0.72 1.27 -0.58
H 0.15 1.87 -0.86
C 0.72 -1.66 1.19
H 0.40 -1.41 -2.07
C 0.22 0.67 1.95
H -2.11 -0.00 -1.59
C -0.26 -1.08 -1.28
O 2.65 0.04 0.52
O 2.00 0.26 -1.53
H 0.29 0.92 -3.21
H -0.37 -1.13 3.00
C -0.41 0.36 0.59
N -1.42 1.97 3.52
C -1.05 0.22 -1.67
H -0.03 -2.46 1.16
Br 1.94 -0.85 3.72
C -0.76 0.70 -3.08
H -0.96 -1.89 -1.05

Structure: C[C@@H]1C[C@@H]2[C@@H](C#N)[C@H](Br)C[C@@]2([N+](=O)[O-])C1